Bond lengths and angles (computed, isolated molecules, atoms numbered as in the SMILES, hydrogens last)

O=C(Nc1ccnnn1)C1CCSCC1

| bond | length (Å) |
| --- | --- |
| O1=C2 | 1.213 |
| C2-N3 | 1.379 |
| N3-C4 | 1.383 |
| C4:C5 | 1.388 |
| C5:C6 | 1.378 |
| C6:N7 | 1.339 |
| N7:N8 | 1.319 |
| N8:N9 | 1.316 |
| C2-C10 | 1.514 |
| C10-C11 | 1.535 |
| C11-C12 | 1.521 |
| C12-S13 | 1.804 |
| S13-C14 | 1.805 |
| C14-C15 | 1.521 |
| N9:C4 | 1.340 |
| C15-C10 | 1.527 |

| angle | value (degrees) |
| --- | --- |
| O1-C2-N3 | 122.9 |
| O1-C2-C10 | 122.9 |
| N3-C2-C10 | 114.2 |
| C2-N3-C4 | 127.6 |
| N3-C4-C5 | 125.8 |
| N3-C4-N9 | 112.5 |
| C5-C4-N9 | 121.7 |
| C4-C5-C6 | 113.9 |
| C5-C6-N7 | 123.6 |
| C6-N7-N8 | 118.8 |
| N7-N8-N9 | 121.6 |
| N8-N9-C4 | 120.4 |
| C2-C10-C11 | 108.1 |
| C2-C10-C15 | 110.1 |

C=CO[C@H](/C=C/COC)C(=O)OC

| bond | length (Å) |
| --- | --- |
| C1=C2 | 1.333 |
| C2-O3 | 1.358 |
| O3-C4 | 1.404 |
| C4-C5 | 1.501 |
| C5=C6 | 1.330 |
| C6-C7 | 1.498 |
| C7-O8 | 1.414 |
| O8-C9 | 1.411 |
| C4-C10 | 1.528 |
| C10=O11 | 1.205 |
| C10-O12 | 1.329 |
| O12-C13 | 1.433 |

| angle | value (degrees) |
| --- | --- |
| C1-C2-O3 | 127.9 |
| C2-O3-C4 | 116.0 |
| O3-C4-C5 | 109.6 |
| O3-C4-C10 | 113.3 |
| C5-C4-C10 | 108.1 |
| C4-C5-C6 | 124.6 |
| C5-C6-C7 | 123.0 |
| C6-C7-O8 | 112.7 |
| C7-O8-C9 | 112.3 |
| C4-C10-O11 | 122.4 |
| C4-C10-O12 | 112.5 |
| O11-C10-O12 | 125.0 |
| C10-O12-C13 | 114.3 |

C=CO[C@H](/C=C\COC)C(=O)OC

| bond | length (Å) |
| --- | --- |
| C1=C2 | 1.333 |
| C2-O3 | 1.358 |
| O3-C4 | 1.411 |
| C4-C5 | 1.501 |
| C5=C6 | 1.333 |
| C6-C7 | 1.491 |
| C7-O8 | 1.411 |
| O8-C9 | 1.409 |
| C4-C10 | 1.526 |
| C10=O11 | 1.206 |
| C10-O12 | 1.329 |
| O12-C13 | 1.433 |

| angle | value (degrees) |
| --- | --- |
| C1-C2-O3 | 127.8 |
| C2-O3-C4 | 116.0 |
| O3-C4-C5 | 107.2 |
| O3-C4-C10 | 113.2 |
| C5-C4-C10 | 108.8 |
| C4-C5-C6 | 124.7 |
| C5-C6-C7 | 126.0 |
| C6-C7-O8 | 108.1 |
| C7-O8-C9 | 111.1 |
| C4-C10-O11 | 122.5 |
| C4-C10-O12 | 112.5 |
| O11-C10-O12 | 124.9 |
| C10-O12-C13 | 114.3 |

CN(CCCO)C(=O)Cc1ccccc1

| bond | length (Å) |
| --- | --- |
| C1-N2 | 1.450 |
| N2-C3 | 1.459 |
| C3-C4 | 1.523 |
| C4-C5 | 1.522 |
| C5-O6 | 1.410 |
| N2-C7 | 1.352 |
| C7=O8 | 1.231 |
| C7-C9 | 1.518 |
| C9-C10 | 1.511 |
| C10:C11 | 1.393 |
| C11:C12 | 1.392 |
| C12:C13 | 1.390 |
| C13:C14 | 1.392 |
| C14:C15 | 1.390 |
| C15:C10 | 1.396 |

| angle | value (degrees) |
| --- | --- |
| C1-N2-C3 | 116.1 |
| C1-N2-C7 | 124.5 |
| C3-N2-C7 | 119.1 |
| N2-C3-C4 | 113.3 |
| C3-C4-C5 | 113.0 |
| C4-C5-O6 | 112.4 |
| N2-C7-O8 | 122.0 |
| N2-C7-C9 | 118.2 |
| O8-C7-C9 | 119.8 |
| C7-C9-C10 | 112.2 |
| C9-C10-C11 | 121.1 |
| C9-C10-C15 | 120.0 |
| C11-C10-C15 | 118.9 |
| C10-C11-C12 | 120.7 |

NC[C@H]1CN[C@@H](/C=N\c2nccnn2)C1

| bond | length (Å) |
| --- | --- |
| N1-C2 | 1.461 |
| C2-C3 | 1.526 |
| C3-C4 | 1.530 |
| C4-N5 | 1.460 |
| N5-C6 | 1.465 |
| C6-C7 | 1.502 |
| C7=N8 | 1.274 |
| N8-C9 | 1.390 |
| C9:N10 | 1.343 |
| N10:C11 | 1.319 |
| C11:C12 | 1.395 |
| C12:N13 | 1.325 |
| N13:N14 | 1.330 |
| C6-C15 | 1.542 |
| C15-C3 | 1.543 |
| N14:C9 | 1.341 |

| angle | value (degrees) |
| --- | --- |
| N1-C2-C3 | 111.9 |
| C2-C3-C4 | 112.9 |
| C2-C3-C15 | 112.4 |
| C4-C3-C15 | 103.0 |
| C3-C4-N5 | 102.7 |
| C4-N5-C6 | 106.0 |
| N5-C6-C7 | 107.6 |
| N5-C6-C15 | 104.5 |
| C7-C6-C15 | 113.3 |
| C6-C7-N8 | 127.2 |
| C7-N8-C9 | 120.3 |
| N8-C9-N10 | 116.5 |
| N8-C9-N14 | 117.2 |
| N10-C9-N14 | 126.1 |

O=C[C@H](/C=C/[SiH3])c1ccco1

| bond | length (Å) |
| --- | --- |
| O1=C2 | 1.204 |
| C2-C3 | 1.521 |
| C3-C4 | 1.507 |
| C4=C5 | 1.337 |
| C5-Si6 | 1.853 |
| C3-C7 | 1.488 |
| C7:C8 | 1.358 |
| C8:C9 | 1.432 |
| C9:C10 | 1.354 |
| C10:O11 | 1.360 |
| O11:C7 | 1.363 |

| angle | value (degrees) |
| --- | --- |
| O1-C2-C3 | 124.3 |
| C2-C3-C4 | 111.8 |
| C2-C3-C7 | 109.0 |
| C4-C3-C7 | 115.0 |
| C3-C4-C5 | 125.3 |
| C4-C5-Si6 | 122.0 |
| C3-C7-C8 | 132.9 |
| C3-C7-O11 | 116.9 |
| C8-C7-O11 | 110.2 |
| C7-C8-C9 | 106.3 |
| C8-C9-C10 | 106.0 |
| C9-C10-O11 | 110.7 |
| C10-O11-C7 | 106.9 |